# Reaction thermochemistry, computed (gas phase, 298.15 K, ±3 kJ/mol)

reaction: type, ΔH (kJ/mol)
COCCC(=S)N(C)C + C (methane) -> CC(=S)N(C)C + CCOC: exchange of groups with methane, 13.5